# Calculated isomers (gas phase, 298.15 K)

## C11H9FN2S (±0.7 kcal/mol)

isomer	relative enthalpy (kcal/mol)
Fc1cnnc(CSc2ccccc2)c1	32.8
CSc1ccnc(-c2ccc(F)cc2)n1	0.0

## C6H10FNO2 (±0.2 kcal/mol)

isomer	relative enthalpy (kcal/mol)
O=[N+]([O-])[C@H]1CCC[C@@H](F)C1	1.0
O=[N+]([O-])[C@H]1CCC[C@H](F)C1	0.0